Effects of one substituent (calculated, isolated molecules, 298.15 K, machine-learned potential, ±0.5 kcal/mol):

Bond dissociation enthalpy

| substituent | molecule | product | bond dissociation enthalpy (kcal/mol) |
| --- | --- | --- | --- |
| acetoxy | CC(=O)OC(C)C=O | C[CH]OC(C)=O + [CH]=O | 80.3 |
| 4-fluorophenyl | CC(C=O)c1ccc(F)cc1 | C[CH]c1ccc(F)cc1 + [CH]=O | 70.6 |
| methoxycarbonyl | COC(=O)C(C)C=O | C[CH]C(=O)OC + [CH]=O | 74.7 |
| 4-cyanophenyl | CC(C=O)c1ccc(C#N)cc1 | C[CH]c1ccc(C#N)cc1 + [CH]=O | 68.9 |
| carboxy | CC(C=O)C(=O)O | C[CH]C(=O)O + [CH]=O | 74.1 |
| trimethylsilyl | CC(C=O)[Si](C)(C)C | C[CH][Si](C)(C)C + [CH]=O | 82.4 |
| 2-furyl | CC(C=O)c1ccco1 | C[CH]c1ccco1 + [CH]=O | 67.1 |
| methylsulfonyl | CC(C=O)S(C)(=O)=O | C[CH]S(C)(=O)=O + [CH]=O | 81.5 |
| H | propanal, CCC=O | [CH2]C + [CH]=O | 83.6 |
| 4-chlorophenyl | CC(C=O)c1ccc(Cl)cc1 | C[CH]c1ccc(Cl)cc1 + [CH]=O | 70.1 |
| amino | CC(N)C=O | C[CH]N + [CH]=O | 76.6 |
| cyclopropyl | CC(C=O)C1CC1 | C[CH]C1CC1 + [CH]=O | 80.5 |
| dihydroxyboryl | CC(C=O)B(O)O | C[CH]B(O)O + [CH]=O | 80.2 |
| propargyl | C#CCC(C)C=O | C#CC[CH]C + [CH]=O | 82.3 |
| difluoromethyl | CC(C=O)C(F)F | C[CH]C(F)F + [CH]=O | 81.4 |
| trifluoromethoxy | CC(C=O)OC(F)(F)F | C[CH]OC(F)(F)F + [CH]=O | 79.9 |
| propynyl | CC#CC(C)C=O | CC#C[CH]C + [CH]=O | 70.7 |
| ethynyl | C#CC(C)C=O | C#C[CH]C + [CH]=O | 70.4 |
| phenyl | CC(C=O)c1ccccc1 | C[CH]c1ccccc1 + [CH]=O | 70.7 |
| acetyl | CC(=O)C(C)C=O | C[CH]C(C)=O + [CH]=O | 72.8 |
| acetamido | CC(=O)NC(C)C=O | C[CH]NC(C)=O + [CH]=O | 78.3 |
| dimethylamino | CC(C=O)N(C)C | C[CH]N(C)C + [CH]=O | 74.6 |
| carboxymethyl | CC(C=O)CC(=O)O | C[CH]CC(=O)O + [CH]=O | 82.7 |
| chloro | CC(Cl)C=O | C[CH]Cl + [CH]=O | 79.3 |
| methoxymethyl | COCC(C)C=O | C[CH]COC + [CH]=O | 82.8 |
| 4-methylphenyl | Cc1ccc(C(C)C=O)cc1 | C[CH]c1ccc(C)cc1 + [CH]=O | 70.7 |
| 2-oxopropyl | CC(=O)CC(C)C=O | C[CH]CC(C)=O + [CH]=O | 83.5 |
| 2-hydroxyethyl | CC(C=O)CCO | C[CH]CCO + [CH]=O | 82.7 |
| cyclobutyl | CC(C=O)C1CCC1 | C[CH]C1CCC1 + [CH]=O | 81.8 |
| fluoromethyl | CC(C=O)CF | C[CH]CF + [CH]=O | 81.8 |
| 4-(trifluoromethyl)phenyl | CC(C=O)c1ccc(C(F)(F)F)cc1 | C[CH]c1ccc(C(F)(F)F)cc1 + [CH]=O | 69.8 |
| methyl | CC(C)C=O | C[CH]C + [CH]=O | 82.0 |
| hydroxy | CC(O)C=O | C[CH]O + [CH]=O | 81.0 |
| allyl | C=CCC(C)C=O | C=CC[CH]C + [CH]=O | 82.4 |
| nitro | CC(C=O)[N+](=O)[O-] | C[CH][N+](=O)[O-] + [CH]=O | 75.6 |
| isopropyl | CC(C)C(C)C=O | C[CH]C(C)C + [CH]=O | 81.8 |
| 4-nitrophenyl | CC(C=O)c1ccc([N+](=O)[O-])cc1 | C[CH]c1ccc([N+](=O)[O-])cc1 + [CH]=O | 68.7 |
| cyano | CC(C#N)C=O | C[CH]C#N + [CH]=O | 72.1 |
| silyl | CC([SiH3])C=O | C[CH][SiH3] + [CH]=O | 80.9 |
| dimethylphosphino | CC(C=O)P(C)C | C[CH]P(C)C + [CH]=O | 79.0 |

| substituent | molecule | product | bond dissociation enthalpy (kcal/mol) |
| --- | --- | --- | --- |
| aminomethyl | NCc1ccc(C(=O)O)o1 | NCc1[c]cc(C(=O)O)o1 + [H] | 120.2 |
| tert-butyl | CC(C)(C)c1ccc(C(=O)O)o1 | CC(C)(C)c1[c]cc(C(=O)O)o1 + [H] | 119.9 |
| chloro | O=C(O)c1ccc(Cl)o1 | O=C(O)c1c[c]c(Cl)o1 + [H] | 121.6 |
| methylsulfonyl | CS(=O)(=O)c1ccc(C(=O)O)o1 | CS(=O)(=O)c1[c]cc(C(=O)O)o1 + [H] | 122.2 |
| cyclopropyl | O=C(O)c1ccc(C2CC2)o1 | O=C(O)c1c[c]c(C2CC2)o1 + [H] | 120.3 |
| bromo | O=C(O)c1ccc(Br)o1 | O=C(O)c1c[c]c(Br)o1 + [H] | 121.5 |
| acetyl | CC(=O)c1ccc(C(=O)O)o1 | CC(=O)c1[c]cc(C(=O)O)o1 + [H] | 121.4 |
| dimethylamino | CN(C)c1ccc(C(=O)O)o1 | CN(C)c1[c]cc(C(=O)O)o1 + [H] | 120.5 |
| carbamoyl | NC(=O)c1ccc(C(=O)O)o1 | NC(=O)c1[c]cc(C(=O)O)o1 + [H] | 121.7 |
| isopropyl | CC(C)c1ccc(C(=O)O)o1 | CC(C)c1[c]cc(C(=O)O)o1 + [H] | 120.1 |
| hydroxymethyl | O=C(O)c1ccc(CO)o1 | O=C(O)c1c[c]c(CO)o1 + [H] | 120.4 |
| formyl | O=Cc1ccc(C(=O)O)o1 | O=Cc1[c]cc(C(=O)O)o1 + [H] | 121.5 |
| mercapto | O=C(O)c1ccc(S)o1 | O=C(O)c1c[c]c(S)o1 + [H] | 120.8 |
| vinyl | C=Cc1ccc(C(=O)O)o1 | C=Cc1[c]cc(C(=O)O)o1 + [H] | 120.3 |
| ethyl | CCc1ccc(C(=O)O)o1 | CCc1[c]cc(C(=O)O)o1 + [H] | 120.1 |
| fluoro | O=C(O)c1ccc(F)o1 | O=C(O)c1c[c]c(F)o1 + [H] | 122.2 |
| carboxy | O=C(O)c1ccc(C(=O)O)o1 | O=C(O)c1[c]cc(C(=O)O)o1 + [H] | 121.5 |
| acetamido | CC(=O)Nc1ccc(C(=O)O)o1 | CC(=O)Nc1[c]cc(C(=O)O)o1 + [H] | 121.9 |
| methoxy | COc1ccc(C(=O)O)o1 | COc1[c]cc(C(=O)O)o1 + [H] | 121.0 |
| phenyl | O=C(O)c1ccc(-c2ccccc2)o1 | O=C(O)c1c[c]c(-c2ccccc2)o1 + [H] | 119.9 |
| ethynyl | C#Cc1ccc(C(=O)O)o1 | C#Cc1[c]cc(C(=O)O)o1 + [H] | 120.9 |
| acetoxy | CC(=O)Oc1ccc(C(=O)O)o1 | CC(=O)Oc1[c]cc(C(=O)O)o1 + [H] | 121.3 |
| H | 2-carboxyfuran, O=C(O)c1ccco1 | O=C(O)c1c[c]co1 + [H] | 120.3 |
| trifluoromethyl | O=C(O)c1ccc(C(F)(F)F)o1 | O=C(O)c1c[c]c(C(F)(F)F)o1 + [H] | 121.6 |
| hydroxy | O=C(O)c1ccc(O)o1 | O=C(O)c1c[c]c(O)o1 + [H] | 122.0 |
| methoxycarbonyl | COC(=O)c1ccc(C(=O)O)o1 | COC(=O)c1[c]cc(C(=O)O)o1 + [H] | 121.4 |
| cyano | N#Cc1ccc(C(=O)O)o1 | N#Cc1[c]cc(C(=O)O)o1 + [H] | 121.5 |
| amino | Nc1ccc(C(=O)O)o1 | Nc1[c]cc(C(=O)O)o1 + [H] | 121.0 |
| methylthio | CSc1ccc(C(=O)O)o1 | CSc1[c]cc(C(=O)O)o1 + [H] | 120.7 |
| methyl | Cc1ccc(C(=O)O)o1 | Cc1[c]cc(C(=O)O)o1 + [H] | 120.2 |
| nitro | O=C(O)c1ccc([N+](=O)[O-])o1 | O=C(O)c1c[c]c([N+](=O)[O-])o1 + [H] | 122.5 |
| benzyl | O=C(O)c1ccc(Cc2ccccc2)o1 | O=C(O)c1c[c]c(Cc2ccccc2)o1 + [H] | 120.7 |

Hydrogenation of the C=O bond with [H][H]

| substituent | molecule | product | reaction enthalpy (kcal/mol) |
| --- | --- | --- | --- |
| trifluoromethyl | O=C(Cc1ccco1)CC(F)(F)F | OC(Cc1ccco1)CC(F)(F)F | -18.4 |
| H | 2-(2-oxopropyl)furan, CC(=O)Cc1ccco1 | CC(O)Cc1ccco1 | -15.9 |
| phenoxy | O=C(COc1ccccc1)Cc1ccco1 | OC(COc1ccccc1)Cc1ccco1 | -18.3 |
| methyl | CCC(=O)Cc1ccco1 | CCC(O)Cc1ccco1 | -15.1 |
| dimethylphosphino | CP(C)CC(=O)Cc1ccco1 | CP(C)CC(O)Cc1ccco1 | -14.3 |
| hydroxy | O=C(CO)Cc1ccco1 | OCC(O)Cc1ccco1 | -15.7 |